Geometry of CC(C)(CCl)[N+](=O)[O-], C4H8ClNO2, calculated (isolated molecules, Å, at the energy minimum):

Rotational constants (GHz): 2.198, 1.406, 1.249

16
C4H8ClNO2
Cl 2.43 -1.23 -0.16
H 0.37 -1.28 1.71
H 0.48 -1.42 -1.45
H 1.30 0.15 -1.68
C -1.18 0.63 -0.74
C 0.97 -0.59 -0.95
C -0.00 0.04 0.04
O 1.26 2.01 -0.08
H -1.19 -0.45 1.76
H -0.83 1.32 -1.50
H -0.93 -1.78 0.62
O 0.66 1.34 1.89
C -0.46 -0.93 1.11
H -1.73 -0.18 -1.21
H -1.85 1.15 -0.05
N 0.71 1.22 0.68